Vibrations (calculated, isolated molecules, harmonic):

C=CNS(=O)(=O)[C@]1(C[C@]23COCC[C@@H]2SCN3)CCCNSC1, C14H25N3O3S3

Frequencies (harmonic, cm-1): 32, 57, 68, 70, 82, 116, 130, 132, 159, 165, 178, 192, 206, 216, 241, 260, 264, 286, 300, 306, 322, 342, 350, 376, 384, 400, 414, 424, 442, 462, 467, 487, 528, 545, 562, 572, 596, 606, 638, 679, 695, 703, 727, 754, 769, 801, 806, 815, 834, 844, 865, 876, 877, 890, 907, 930, 934, 971, 976, 998, 1016, 1018, 1032, 1036, 1037, 1048, 1067, 1112, 1119, 1125, 1130, 1150, 1157, 1172, 1183, 1198, 1211, 1228, 1234, 1240, 1259, 1264, 1279, 1292, 1295, 1303, 1319, 1323, 1338, 1343, 1352, 1367, 1375, 1379, 1379, 1394, 1397, 1403, 1416, 1418, 1439, 1452, 1469, 1480, 1484, 1489, 1496, 1500, 1501, 1508, 1521, 1531, 1692, 2959, 2989, 2989, 2994, 3051, 3054, 3060, 3066, 3068, 3075, 3099, 3102, 3108, 3114, 3119, 3125, 3126, 3148, 3158, 3166, 3209, 3263, 3352, 3464, 3550
Zero-point energy: 10.998 eV
Entropy at 298.15 K (vibrations below 60 cm^-1 counted as 60): 638.1 J/(mol K)
Rotational constants (GHz): 0.276, 0.190, 0.164

C=CNS(=O)(=O)[C@]1(C[C@@]23COCC[C@H]2SCN3)CCCNSC1, C14H25N3O3S3

Frequencies (harmonic, cm-1): 34, 49, 58, 63, 78, 99, 130, 141, 153, 163, 177, 189, 206, 232, 246, 258, 264, 281, 285, 298, 319, 331, 351, 377, 386, 395, 409, 422, 439, 455, 466, 471, 481, 509, 540, 558, 563, 588, 608, 628, 690, 699, 708, 721, 768, 789, 801, 823, 831, 841, 850, 858, 863, 881, 910, 924, 951, 969, 975, 981, 986, 1008, 1022, 1027, 1044, 1070, 1090, 1109, 1122, 1125, 1131, 1144, 1155, 1178, 1184, 1195, 1213, 1223, 1232, 1248, 1260, 1275, 1278, 1288, 1292, 1306, 1318, 1324, 1335, 1343, 1349, 1360, 1369, 1379, 1383, 1390, 1395, 1405, 1410, 1418, 1439, 1461, 1478, 1481, 1482, 1486, 1492, 1495, 1500, 1507, 1515, 1526, 1694, 2964, 2973, 2987, 3001, 3044, 3059, 3060, 3065, 3068, 3070, 3081, 3104, 3110, 3114, 3120, 3131, 3139, 3150, 3156, 3157, 3214, 3264, 3499, 3551, 3602
Zero-point energy: 10.982 eV
Entropy at 298.15 K (vibrations below 60 cm^-1 counted as 60): 645.1 J/(mol K)
Rotational constants (GHz): 0.262, 0.206, 0.165

C=CNS(=O)(=O)[C@]1(C[C@@]23COCC[C@@H]2SCN3)CCCNSC1, C14H25N3O3S3

Frequencies (harmonic, cm-1): 32, 46, 61, 69, 71, 106, 129, 132, 147, 156, 178, 187, 197, 209, 234, 255, 263, 278, 286, 311, 328, 332, 334, 364, 377, 383, 402, 416, 443, 446, 473, 484, 493, 536, 543, 560, 586, 588, 617, 648, 694, 707, 711, 718, 770, 786, 790, 801, 832, 845, 852, 860, 865, 885, 905, 918, 936, 939, 970, 982, 1006, 1008, 1021, 1030, 1053, 1078, 1094, 1106, 1112, 1121, 1132, 1138, 1156, 1172, 1180, 1187, 1213, 1222, 1232, 1241, 1260, 1267, 1279, 1288, 1299, 1307, 1315, 1324, 1332, 1349, 1352, 1365, 1372, 1381, 1382, 1390, 1393, 1406, 1414, 1419, 1439, 1460, 1477, 1483, 1484, 1484, 1486, 1492, 1495, 1502, 1512, 1519, 1694, 2972, 2985, 2988, 3044, 3047, 3049, 3055, 3057, 3061, 3068, 3080, 3096, 3097, 3104, 3112, 3116, 3131, 3132, 3156, 3156, 3214, 3263, 3518, 3552, 3599
Zero-point energy: 10.975 eV
Entropy at 298.15 K (vibrations below 60 cm^-1 counted as 60): 647.3 J/(mol K)
Rotational constants (GHz): 0.277, 0.195, 0.150

COc1cc([C@](C)(CS)[C@@H](O)c2ccccc2)nnc1NO, C15H19N3O3S

Frequencies (harmonic, cm-1): 21, 25, 50, 76, 78, 99, 103, 136, 148, 157, 178, 187, 199, 206, 217, 229, 243, 266, 280, 302, 326, 346, 362, 384, 401, 413, 420, 464, 490, 504, 534, 547, 578, 606, 626, 630, 655, 672, 714, 719, 720, 759, 778, 785, 841, 855, 864, 868, 882, 910, 931, 945, 957, 990, 992, 1006, 1018, 1049, 1055, 1070, 1088, 1094, 1116, 1149, 1165, 1172, 1185, 1200, 1202, 1218, 1220, 1233, 1242, 1283, 1302, 1309, 1331, 1348, 1367, 1377, 1400, 1420, 1430, 1467, 1482, 1485, 1489, 1498, 1506, 1507, 1512, 1517, 1531, 1564, 1607, 1632, 1650, 1651, 2707, 3028, 3034, 3044, 3062, 3111, 3115, 3122, 3163, 3168, 3174, 3178, 3187, 3195, 3205, 3249, 3560, 3586, 3609
Zero-point energy: 8.946 eV
Entropy at 298.15 K (vibrations below 60 cm^-1 counted as 60): 629.7 J/(mol K)
Rotational constants (GHz): 0.301, 0.223, 0.196

C=C[C@H](S/C=C\C(C)=O)B(O)O, C7H11BO3S

Frequencies (harmonic, cm-1): 27, 32, 63, 71, 94, 98, 109, 138, 184, 242, 297, 299, 348, 371, 401, 461, 488, 559, 599, 607, 645, 650, 692, 724, 734, 780, 869, 922, 931, 955, 972, 987, 1006, 1029, 1045, 1046, 1144, 1165, 1202, 1231, 1245, 1331, 1374, 1388, 1412, 1437, 1460, 1474, 1485, 1587, 1685, 1723, 3023, 3044, 3113, 3144, 3155, 3158, 3167, 3191, 3239, 3814, 3847
Zero-point energy: 4.818 eV
Entropy at 298.15 K (vibrations below 60 cm^-1 counted as 60): 502.5 J/(mol K)
Rotational constants (GHz): 1.411, 0.421, 0.373